Electron affinities of radicals (calculated, isolated molecules, 298.15 K, ±2 kJ/mol)

radical	anion	electron affinity (kJ/mol)
CC(=O)OCOCC[NH]	CC(=O)OCOCC[NH-]	103.8
CC(=O)NCO[CH]C#N	CC(=O)NCO[CH-]C#N	156.8
CC(=O)OCO[CH]C#N	CC(=O)OCO[CH-]C#N	157.8
CC(=O)OCO[CH]C=O	CC(=O)OCO[CH-]C=O	175.8
[CH2]C(=O)NCOCF	[CH2-]C(=O)NCOCF	181.0
[CH2]C(=O)NCOCCO	[CH2-]C(=O)NCOCCO	184.6
[CH2]C(=O)NCOCCN	[CH2-]C(=O)NCOCCN	189.0
[CH2]C(=O)NCOCN	[CH2-]C(=O)NCOCN	193.4
[CH2]C(=O)OCOCCN	[CH2-]C(=O)OCOCCN	204.0
[CH2]C(=O)NCOCBr	[CH2-]C(=O)NCOCBr	207.6
[CH2]C(=O)NCOCC#N	[CH2-]C(=O)NCOCC#N	209.2
[CH2]C(=O)OCOCN	[CH2-]C(=O)OCOCN	213.3
[CH2]C(=O)OCOCCO	[CH2-]C(=O)OCOCCO	213.8
[CH2]C(=O)OCOCC=O	[CH2-]C(=O)OCOCC=O	216.8
CC(=O)OCOCC[O]	CC(=O)OCOCC[O-]	222.1
[CH2]C(=O)OCOCBr	[CH2-]C(=O)OCOCBr	226.5
[CH2]C(=O)OCOCC#N	[CH2-]C(=O)OCOCC#N	234.4
CC(=O)[N]COCCN	CC(=O)[N-]COCCN	289.1
CC(=O)[N]COCN	CC(=O)[N-]COCN	291.5
CC(=O)[N]COCF	CC(=O)[N-]COCF	299.8
CC(=O)[N]COCCO	CC(=O)[N-]COCCO	309.3
CC(=O)[N]COCBr	CC(=O)[N-]COCBr	314.0
CC(=O)[N]COCC#N	CC(=O)[N-]COCC#N	323.1